Proton affinities of O=C(O)c1ncc(O)cn1 (calculated, isolated molecules, 298.15 K, machine-learned potential, ±2 kJ/mol)

| ion formed | atom | proton affinity (kJ/mol) |
| --- | --- | --- |
| O=C(O)c1ncc(O)c[nH+]1 | N | 891 |
| OC(=[OH+])c1ncc(O)cn1 | O | 862 |
| O=C([OH2+])c1ncc(O)cn1 | O | 766 |
| O=C(O)c1ncc([OH2+])cn1 | O | 655 |